# Computed tautomers (isolated molecules, 298.15 K, ±1.5 kJ/mol)

| tautomer A | tautomer B | ΔH (A to B) (kJ/mol) | ΔG (A to B) (kJ/mol) | B at equilibrium (%) |
| --- | --- | --- | --- | --- |
| N#CCSC(=O)CF | N#CCSC(O)=CF | 69.1 | 69.2 | <1 |